**Bonds broken and formed, computed (gas phase, 298.15 K, bond dissociation enthalpies in kcal/mol, from a machine-learned potential, ±0.5 kcal/mol)**

CCc1cc(O)on1 + hydrogen fluoride, F → fluoromethane, CF + Cc1cc(O)on1: ΔH 13.6 kcal/mol
  broken: C-C in CCc1cc(O)on1 81.3, F-H in hydrogen fluoride, F 136.3
  formed: C-F in fluoromethane, CF 110.3, C-H in Cc1cc(O)on1 93.7